# Computed conformers (gas phase, atoms numbered as in the SMILES, hydrogens last, machine-learned potential, ±0.4 kJ/mol)

## N=C(COc1ccccc1)OCN

conformer  shape                                                                                        energy above the lowest (kJ/mol)
1          N1-C2-C3-O4 -1°; C2-C3-O4-C5 180°; C3-O4-C5-C6 -180°; N1-C2-O11-C12 -2°; C2-O11-C12-N13 72°  0.0
2          N1-C2-C3-O4 9°; C2-C3-O4-C5 81°; C3-O4-C5-C6 -10°; N1-C2-O11-C12 -1°; C2-O11-C12-N13 72°     0.4
3          N1-C2-C3-O4 0°; C2-C3-O4-C5 180°; C3-O4-C5-C6 0°; N1-C2-O11-C12 0°; C2-O11-C12-N13 -180°     7.3
4          N1-C2-C3-O4 8°; C2-C3-O4-C5 81°; C3-O4-C5-C6 173°; N1-C2-O11-C12 2°; C2-O11-C12-N13 179°     7.5

## CC(C)(C[Si](C)(C)C)c1ccn(C(F)(F)F)n1

conformer  shape                                                                            energy above the lowest (kJ/mol)
1          C1-C2-C4-Si5 -169°; C2-C4-Si5-C6 -168°; C1-C2-C9-C10 42°; C11-N12-C13-F14 6°     0.0
2          C1-C2-C4-Si5 176°; C2-C4-Si5-C6 -78°; C1-C2-C9-C10 62°; C11-N12-C13-F14 4°       0.9
3          C1-C2-C4-Si5 -167°; C2-C4-Si5-C6 73°; C1-C2-C9-C10 -129°; C11-N12-C13-F14 -6°    1.2
4          C1-C2-C4-Si5 -173°; C2-C4-Si5-C6 -60°; C1-C2-C9-C10 -117°; C11-N12-C13-F14 126°  1.5
5          C1-C2-C4-Si5 73°; C2-C4-Si5-C6 -46°; C1-C2-C9-C10 59°; C11-N12-C13-F14 12°       8.5

## CC(=O)Nc1cscn1

conformer  shape                             energy above the lowest (kJ/mol)
1          C1-C2-N4-C5 179°; C2-N4-C5-C6 0°  0.0
2          C1-C2-N4-C5 -1°; C2-N4-C5-C6 0°   19.3
3          C1-C2-N4-C5 1°; C2-N4-C5-C6 178°  22.9

## CCCC(=O)O/N=C\C(N)=O

conformer  shape                                                                                    energy above the lowest (kJ/mol)
1          C1-C2-C3-C4 -179°; C2-C3-C4-O5 0°; C3-C4-O6-N7 1°; C4-O6-N7-C8 -179°; N7-C8-C9-N10 0°    0.0
2          C1-C2-C3-C4 -72°; C2-C3-C4-O5 -6°; C3-C4-O6-N7 1°; C4-O6-N7-C8 180°; N7-C8-C9-N10 0°     0.4
3          C1-C2-C3-C4 -178°; C2-C3-C4-O5 98°; C3-C4-O6-N7 -2°; C4-O6-N7-C8 -179°; N7-C8-C9-N10 1°  2.8

## c1ccc(CS[C@@H]2OCC[C@@H]3CNCS[C@H]32)cc1

conformer  shape                                                                                                                                                                  energy above the lowest (kJ/mol)
1          C3-C4-C5-S6 108°; C4-C5-S6-C7 -57°; C5-S6-C7-O8 -58°; S6 on C7 equatorial; C12 on C11 equatorial; S15 on C16 equatorial; C10 on C11 equatorial; C7 on C16 equatorial   0.0
2          C3-C4-C5-S6 -121°; C4-C5-S6-C7 61°; C5-S6-C7-O8 48°; S6 on C7 equatorial; C12 on C11 equatorial; S15 on C16 equatorial; C10 on C11 equatorial; C7 on C16 equatorial    2.5
3          C3-C4-C5-S6 78°; C4-C5-S6-C7 -174°; C5-S6-C7-O8 72°; S6 on C7 equatorial; C12 on C11 equatorial; S15 on C16 equatorial; C10 on C11 equatorial; C7 on C16 equatorial    8.9
4          C3-C4-C5-S6 -87°; C4-C5-S6-C7 179°; C5-S6-C7-O8 -62°; S6 on C7 equatorial; C12 on C11 equatorial; S15 on C16 equatorial; C10 on C11 equatorial; C7 on C16 equatorial   9.3
5          C3-C4-C5-S6 -120°; C4-C5-S6-C7 52°; C5-S6-C7-O8 -142°; S6 on C7 equatorial; C12 on C11 equatorial; S15 on C16 equatorial; C10 on C11 equatorial; C7 on C16 equatorial  12.5

## N#C[C@@H](S)Cc1cccs1

conformer  shape                                                  energy above the lowest (kJ/mol)
1          C2-C3-S4-H12 65°; C2-C3-C5-C6 -64°; C3-C5-C6-C7 76°    0.0
2          C2-C3-S4-H12 59°; C2-C3-C5-C6 62°; C3-C5-C6-C7 -90°    1.9
3          C2-C3-S4-H12 179°; C2-C3-C5-C6 175°; C3-C5-C6-C7 103°  2.0
4          C2-C3-S4-H12 -54°; C2-C3-C5-C6 64°; C3-C5-C6-C7 -90°   3.3
5          C2-C3-S4-H12 52°; C2-C3-C5-C6 170°; C3-C5-C6-C7 97°    4.8